One bond to hydrogen stretched or pressed, calculated positions (Å) and forces (eV/Å, ±0.009). Atoms in the order of the SMILES, hydrogens last

molecule	bond	relaxed length (Å)	length (Å)	force on H, away from its neighbour (eV/Å)	energy above the relaxed shape (eV)
C[S@](=O)CCCCO	C6–H16	1.091	0.960	6.328	0.364

C[S@](=O)CCCCO:

atom x y z Fx Fy Fz
C1 0.481 -2.604 1.401 -0.019 -0.011 0.017
S2 -0.574 -1.675 0.288 0.000 0.025 0.017
O3 0.121 -1.692 -1.034 -0.012 0.029 -0.027
C4 -0.284 -0.063 1.049 -0.010 -0.020 0.020
C5 -1.066 1.057 0.368 0.016 0.082 0.039
C6 -0.755 1.308 -1.108 1.458 4.812 3.277
C7 0.686 1.689 -1.412 0.046 0.158 0.085
O8 1.627 0.675 -1.113 -0.024 -0.020 -0.005
H9 1.487 -2.193 1.345 0.007 0.005 0.004
H10 0.084 -2.548 2.413 0.008 -0.004 -0.020
H11 0.474 -3.634 1.053 0.005 0.004 0.001
H12 -0.612 -0.176 2.086 0.000 -0.001 -0.010
H13 0.790 0.115 1.018 0.008 0.003 -0.003
H14 -2.134 0.853 0.475 0.000 0.001 -0.002
H15 -0.868 1.972 0.931 -0.008 -0.008 0.025
H16 -0.988 0.540 -1.634 -1.547 -5.083 -3.437
H17 -1.392 2.128 -1.449 0.039 0.068 0.056
H18 0.758 1.975 -2.467 -0.003 -0.012 -0.001
H19 0.974 2.562 -0.820 0.015 -0.017 -0.036
H20 1.226 -0.184 -1.320 0.021 -0.007 0.000